Geometry (calculated, gas phase, Å, at the energy minimum)

**C[S@@](=O)CC[C@H](Cl)c1ccccc1, C10H13ClOS**

26
C[S@@](=O)CC[C@H](Cl)c1ccccc1
Cl 3.349 -0.656 -0.779
S 0.131 2.803 0.568
H -1.403 -2.322 2.324
O 0.481 2.013 1.778
H -1.708 3.874 1.563
C -0.056 1.641 -0.802
C -0.863 -2.258 1.391
C -1.611 3.204 0.713
H -0.453 2.223 -1.636
H 0.269 -0.524 1.986
H -1.951 3.699 -0.194
H 1.158 0.515 -2.157
C 0.792 -1.166 0.012
H 2.040 1.774 -1.306
H -0.593 -3.802 -1.611
C -1.111 -3.175 0.377
C -0.408 -3.087 -0.822
H 1.100 -2.034 -1.927
H 1.976 0.432 0.773
H -2.166 2.285 0.895
C 0.085 -1.254 1.209
C 1.765 -0.036 -0.183
C 0.538 -2.087 -1.004
C 1.275 1.004 -1.188
H -1.842 -3.958 0.520
H -0.791 0.892 -0.502

Rotational constants (GHz): 0.778, 0.450, 0.334

**C=C[C@@H](Cl)O/C=C/C(N)=O, C6H8ClNO2**

18
C=C[C@@H](Cl)O/C=C/C(N)=O
N 0.820 1.596 -3.260
C -2.103 -1.696 2.516
H -2.751 -1.717 1.651
H 2.241 -0.674 -0.371
C 1.268 -0.239 -0.195
Cl -0.597 1.543 1.736
H -2.414 -2.254 3.386
H 1.331 1.863 -4.081
C -0.528 -0.219 1.330
O 2.508 0.232 -2.636
C 1.441 0.759 -2.380
H 0.035 2.152 -2.979
H -0.311 -0.966 3.370
O 0.776 -0.594 1.015
C 0.696 0.538 -1.119
H -1.189 -0.351 0.474
C -0.969 -1.002 2.512
H -0.254 1.029 -0.969

Rotational constants (GHz): 2.262, 0.515, 0.470

**C=C[C@@H](Cl)O/C=C\C(N)=O, C6H8ClNO2**

18
C=C[C@@H](Cl)O/C=C\C(N)=O
C -1.048 -0.562 0.935
H 0.046 -0.720 -1.478
O -0.095 0.229 0.358
H 2.153 0.465 -0.484
O -1.440 -3.478 -1.143
H -1.451 -0.191 1.869
N -0.160 -1.685 -1.654
H 0.013 -2.076 -2.562
H -2.175 -2.289 0.969
H 3.148 2.027 -0.507
H -0.067 1.483 1.973
Cl -1.382 2.528 0.357
H 1.383 3.192 0.708
C 1.285 2.149 0.440
C -1.446 -1.722 0.411
C -1.024 -2.368 -0.856
C 2.244 1.509 -0.222
C 0.016 1.509 0.886

Rotational constants (GHz): 1.914, 0.607, 0.515

**CN(C)[C@@H]1CCC[C@H]1CO, C8H17NO**

27
CN(C)[C@@H]1CCC[C@H]1CO
H -2.800 -0.143 -1.014
H 1.186 2.068 -2.069
H -0.444 -0.542 2.248
C 2.033 1.001 -0.362
H -3.362 -0.674 0.579
H -0.757 0.699 -2.224
H -0.167 -2.332 0.366
H 2.048 2.002 0.075
H 0.905 1.447 2.131
H -1.295 -2.150 -0.996
H -2.721 0.960 0.375
C 1.370 1.039 -1.763
H -0.533 1.331 0.145
C 1.204 0.400 1.980
C -0.235 0.308 -0.117
H 0.177 -0.766 -1.942
H 2.008 0.593 -2.522
H 1.448 -0.951 0.346
C 0.045 0.269 -1.625
H 2.222 0.294 2.356
C -1.147 -1.962 0.075
N -1.284 -0.557 0.430
H -1.896 -2.532 0.623
C 1.151 0.091 0.496
O 0.389 -0.470 2.740
H 3.064 0.653 -0.398
C -2.608 -0.078 0.065

Rotational constants (GHz): 1.504, 1.256, 0.815

**Cc1c(Cl)ccc(NO)c1/N=C(\N)c1ccc(CCO)cn1, C15H17ClN4O2**

39
Cc1c(Cl)ccc(NO)c1/N=C(\N)c1ccc(CCO)cn1
H -1.180 1.556 -0.254
H -1.320 1.787 -5.079
H -2.913 1.489 -6.726
O -2.148 0.914 -6.774
H 4.407 2.329 1.417
O 3.593 2.515 1.890
C -1.182 -1.238 -2.820
C -0.874 -1.275 3.467
H -2.761 -0.895 -4.920
H -2.386 1.884 -2.432
N 0.642 -1.910 0.662
C 2.261 0.748 2.650
H -1.451 -1.092 4.371
N -0.541 -1.420 -1.664
H 0.605 -2.513 -0.142
N 2.755 1.424 1.516
H -3.441 0.645 -4.405
H -0.791 -2.356 3.347
C -1.863 0.960 -2.221
Cl 0.633 -1.658 6.083
H -1.159 -2.071 -3.513
C 2.982 0.641 3.829
H -0.665 0.238 -5.600
C 0.480 -0.637 3.575
C -1.861 -0.071 -3.160
C 2.470 -0.107 4.881
H 1.975 1.815 0.998
C -1.587 0.804 -5.480
N 0.315 0.335 1.313
C -0.550 -0.416 -0.784
C -1.203 0.791 -1.016
H 3.928 1.150 3.925
C 0.188 -0.647 0.490
H -1.417 -0.877 2.614
C 1.241 -0.732 4.743
H 3.017 -0.203 5.807
C 1.017 0.109 2.516
C -2.510 0.080 -4.504
H 1.296 -2.095 1.401

Rotational constants (GHz): 0.575, 0.099, 0.089